**Calculated reaction enthalpies from bond strengths (gas phase, 298.15 K, bond dissociation enthalpies in kcal/mol, ±0.5 kcal/mol)**

O=C(O)CC(Cl)CC(=O)O + O (water) -> O=C(O)O + CC(Cl)CC(=O)O
Broken: C-C in O=C(O)CC(Cl)CC(=O)O 92.1, O-H in O (water) 118.6
Formed: C-O in O=C(O)O 111.2, C-H in CC(Cl)CC(=O)O 102.2
ΔH = 210.7 - 213.4 = -2.7 kcal/mol

CCC(C)CC(=O)OC + Br (hydrogen bromide) -> COC(=O)CC(C)CBr + C (methane)
Broken: C-C in CCC(C)CC(=O)OC 89.2, Br-H in Br (hydrogen bromide) 87.2
Formed: C-Br in COC(=O)CC(C)CBr 72.4, C-H in C (methane) 104.7
ΔH = 176.4 - 177.1 = -0.7 kcal/mol

NCCOC(F)(F)F + S (hydrogen sulfide) -> FC(F)(F)OCCS + N (ammonia)
Broken: C-N in NCCOC(F)(F)F 87.4, S-H in S (hydrogen sulfide) 90.9
Formed: C-S in FC(F)(F)OCCS 75.5, N-H in N (ammonia) 107.2
ΔH = 178.3 - 182.7 = -4.4 kcal/mol

C#Cc1ccncc1C#N + O (water) -> C#Cc1ccncc1O + C#N (hydrogen cyanide)
Broken: C-C in C#Cc1ccncc1C#N 133.1, O-H in O (water) 118.6
Formed: C-O in C#Cc1ccncc1O 114.5, C-H in C#N (hydrogen cyanide) 126.3
ΔH = 251.7 - 240.8 = 10.9 kcal/mol